## Conformers, computed (isolated molecules, atoms numbered as in the SMILES, hydrogens last, from a machine-learned potential, ±0.4 kJ/mol)

### CCC(=O)Nc1cccc(C#N)c1

conformer	shape	ΔE (kJ/mol)
1	C1-C2-C3-O4 -1°; C2-C3-N5-C6 -180°; C3-N5-C6-C7 0°	0.0
2	C1-C2-C3-O4 -1°; C2-C3-N5-C6 180°; C3-N5-C6-C7 -180°	1.3
3	C1-C2-C3-O4 0°; C2-C3-N5-C6 1°; C3-N5-C6-C7 179°	17.8

### CCC(=O)Nc1cccc(C(F)(F)F)c1

conformer	shape	ΔE (kJ/mol)
1	C1-C2-C3-O4 0°; C2-C3-N5-C6 -180°; C3-N5-C6-C7 0°; C9-C10-C11-F12 149°	0.0
2	C1-C2-C3-O4 11°; C2-C3-N5-C6 -177°; C3-N5-C6-C7 0°; C9-C10-C11-F12 -77°	0.0
3	C1-C2-C3-O4 1°; C2-C3-N5-C6 -180°; C3-N5-C6-C7 179°; C9-C10-C11-F12 11°	1.3
4	C1-C2-C3-O4 0°; C2-C3-N5-C6 -1°; C3-N5-C6-C7 -180°; C9-C10-C11-F12 -26°	16.9
5	C1-C2-C3-O4 0°; C2-C3-N5-C6 1°; C3-N5-C6-C7 -1°; C9-C10-C11-F12 -28°	18.4

### CCC(=O)Nc1cccc(CC)c1

conformer	shape	ΔE (kJ/mol)
1	C1-C2-C3-O4 -1°; C2-C3-N5-C6 180°; C3-N5-C6-C7 180°; C9-C10-C11-C12 -91°	0.0
2	C1-C2-C3-O4 8°; C2-C3-N5-C6 180°; C3-N5-C6-C7 -173°; C9-C10-C11-C12 98°	0.0
3	C1-C2-C3-O4 -22°; C2-C3-N5-C6 176°; C3-N5-C6-C7 -176°; C9-C10-C11-C12 102°	0.1
4	C1-C2-C3-O4 1°; C2-C3-N5-C6 -179°; C3-N5-C6-C7 -1°; C9-C10-C11-C12 -89°	0.8
5	C1-C2-C3-O4 -1°; C2-C3-N5-C6 -179°; C3-N5-C6-C7 -180°; C9-C10-C11-C12 25°	3.9

### CCC(=O)Nc1cccc(Cc2ccccc2)c1

conformer	shape	ΔE (kJ/mol)
1	C1-C2-C3-O4 -3°; C2-C3-N5-C6 179°; C3-N5-C6-C7 177°; C9-C10-C11-C12 -73°; C10-C11-C12-C13 -68°	0.0
2	C1-C2-C3-O4 -11°; C2-C3-N5-C6 179°; C3-N5-C6-C7 -176°; C9-C10-C11-C12 65°; C10-C11-C12-C13 63°	0.0
3	C1-C2-C3-O4 12°; C2-C3-N5-C6 -178°; C3-N5-C6-C7 178°; C9-C10-C11-C12 19°; C10-C11-C12-C13 -101°	0.7
4	C1-C2-C3-O4 6°; C2-C3-N5-C6 180°; C3-N5-C6-C7 3°; C9-C10-C11-C12 40°; C10-C11-C12-C13 68°	1.4
5	C1-C2-C3-O4 1°; C2-C3-N5-C6 179°; C3-N5-C6-C7 4°; C9-C10-C11-C12 99°; C10-C11-C12-C13 102°	1.7

### CCC(=O)Nc1cccc(NC(C)=O)c1

conformer	shape	ΔE (kJ/mol)
1	C1-C2-C3-O4 -23°; C2-C3-N5-C6 176°; C3-N5-C6-C7 0°; C9-C10-N11-C12 179°; C10-N11-C12-C13 -180°	0.0
2	C1-C2-C3-O4 -23°; C2-C3-N5-C6 176°; C3-N5-C6-C7 -179°; C9-C10-N11-C12 1°; C10-N11-C12-C13 -178°	0.1
3	C1-C2-C3-O4 -24°; C2-C3-N5-C6 176°; C3-N5-C6-C7 -179°; C9-C10-N11-C12 2°; C10-N11-C12-C13 180°	0.1
4	C1-C2-C3-O4 1°; C2-C3-N5-C6 180°; C3-N5-C6-C7 0°; C9-C10-N11-C12 178°; C10-N11-C12-C13 -178°	0.1
5	C1-C2-C3-O4 1°; C2-C3-N5-C6 -180°; C3-N5-C6-C7 -180°; C9-C10-N11-C12 2°; C10-N11-C12-C13 177°	0.2

### CCC(=O)Nc1cccc(O)c1

conformer	shape	ΔE (kJ/mol)
1	C1-C2-C3-O4 -1°; C2-C3-N5-C6 -180°; C3-N5-C6-C7 -179°; C9-C10-O11-H22 180°	0.0
2	C1-C2-C3-O4 25°; C2-C3-N5-C6 -175°; C3-N5-C6-C7 179°; C9-C10-O11-H22 180°	0.1
3	C1-C2-C3-O4 -16°; C2-C3-N5-C6 176°; C3-N5-C6-C7 1°; C9-C10-O11-H22 0°	3.6
4	C1-C2-C3-O4 -1°; C2-C3-N5-C6 179°; C3-N5-C6-C7 -179°; C9-C10-O11-H22 0°	4.1